Proton affinities (calculated, isolated molecules, 298.15 K, from a machine-learned potential, ±0.6 kcal/mol)

**CCOC(=O)NCC=O**

ion formed,atom,proton affinity (kcal/mol)
CCOC(=[OH+])NCC=O,O,209.7
CC[OH+]C(=O)NCC=O,O,191.0

**CC(=O)NCC=CCC#N**

ion formed,atom,proton affinity (kcal/mol)
CC(=[OH+])NCC=CCC#N,O,218.1
CC(=O)NCC=CCC#[NH+],N,202.4

**CC(=O)Nc1ccnc(OC(C)=O)c1**

ion formed,atom,proton affinity (kcal/mol)
CC(=O)Nc1cc[nH+]c(OC(C)=O)c1,N,232.0
CC(=O)Oc1cc(NC(C)=[OH+])ccn1,O,211.4

**CN(C)c1cc(C(F)(F)F)cc(S(C)(=O)=O)c1**

ion formed,atom,proton affinity (kcal/mol)
C[NH+](C)c1cc(C(F)(F)F)cc(S(C)(=O)=O)c1,N,212.0
CN(C)c1cc(C(F)(F)F)cc(S(C)(=O)=[OH+])c1,O,199.3

**O=Cc1cccc(CCC(=O)O)c1**

ion formed,atom,proton affinity (kcal/mol)
O=C(O)CCc1cccc(C=[OH+])c1,O,204.2
O=Cc1cccc(CCC(O)=[OH+])c1,O,196.7

**O=Cc1cccc(S(=O)(=O)NCCO)c1**

ion formed,atom,proton affinity (kcal/mol)
O=Cc1cccc(S(=O)(=[OH+])NCCO)c1,O,206.4
O=S(=O)(NCCO)c1cccc(C=[OH+])c1,O,202.0

**CCc1ccc2ccc(OC)cc2n1**

ion formed,atom,proton affinity (kcal/mol)
CCc1ccc2ccc(OC)cc2[nH+]1,N,235.5
CCc1ccc2ccc([OH+]C)cc2n1,O,188.7

**CC(=O)c1cccc(CCCc2ccccc2)c1**

ion formed,atom,proton affinity (kcal/mol)
CC(=[OH+])c1cccc(CCCc2ccccc2)c1,O,213.7

**C#Cc1cc(NC(C)=O)[nH]n1**

ion formed,atom,proton affinity (kcal/mol)
C#Cc1cc(NC(C)=[OH+])[nH]n1,O,199.6

**CC(C)COC[N+](=O)[O-]**

ion formed,atom,proton affinity (kcal/mol)
CC(C)C[OH+]C[N+](=O)[O-],O,182.7

**CC=CC(C=O)c1ccc(C#N)cc1**

ion formed,atom,proton affinity (kcal/mol)
CC=CC(C=O)c1ccc(C#[NH+])cc1,N,197.9
CC=CC(C=[OH+])c1ccc(C#N)cc1,O,192.0